A distorted molecule, calculated positions (Å) and forces (meV/Å, ±9). Atoms in the order of the SMILES, hydrogens last

**OB(O)C[C@H](O)Oc1ccccc1**

Energy above the relaxed shape: 665 meV

| atom | x (Å) | y (Å) | z (Å) | Fx (meV/Å) | Fy (meV/Å) | Fz (meV/Å) |
| --- | --- | --- | --- | --- | --- | --- |
| O1 | 2.860 | 2.425 | 1.283 | 64 | 522 | 217 |
| B2 | 3.308 | 1.537 | 0.358 | -3444 | -2155 | 1532 |
| O3 | 4.455 | 1.640 | -0.239 | 3433 | 2407 | -406 |
| C4 | 2.425 | 0.182 | 0.045 | -888 | 3015 | 584 |
| C5 | 0.925 | 0.404 | 0.286 | 1119 | -2540 | -344 |
| O6 | 0.640 | 0.770 | 1.581 | -570 | 1344 | 457 |
| O7 | 0.294 | -0.866 | -0.015 | 1063 | 938 | 242 |
| C8 | -1.029 | -0.840 | -0.272 | -191 | -1612 | -414 |
| C9 | -1.894 | 0.155 | 0.063 | -190 | 1355 | 522 |
| C10 | -3.246 | 0.020 | -0.249 | 218 | -219 | -170 |
| C11 | -3.710 | -1.115 | -0.867 | -1736 | -1412 | -719 |
| C12 | -2.844 | -2.217 | -1.180 | 94 | 3565 | 1315 |
| C13 | -1.507 | -2.018 | -0.877 | 568 | -1834 | -648 |
| H14 | 2.027 | 2.167 | 1.709 | 363 | -41 | -376 |
| H15 | 4.936 | 2.458 | 0.103 | -796 | -1611 | -824 |
| H16 | 2.734 | -0.643 | 0.608 | 555 | -1226 | 1051 |
| H17 | 2.576 | -0.059 | -0.958 | 160 | -536 | -1756 |
| H18 | 0.500 | 1.127 | -0.355 | -401 | 1001 | -639 |
| H19 | 0.852 | 0.065 | 2.172 | 288 | -791 | 437 |
| H20 | -1.543 | 1.044 | 0.590 | -158 | -330 | -206 |
| H21 | -3.922 | 0.812 | -0.001 | -231 | 243 | 80 |
| H22 | -4.825 | -1.185 | -1.096 | 1672 | 19 | 286 |
| H23 | -3.225 | -3.064 | -1.647 | -368 | -1357 | -632 |
| H24 | -0.793 | -2.859 | -1.120 | -624 | 1258 | 409 |